**Reaction energies (computed, isolated molecules, 298.15 K, from a machine-learned potential, ±0.7 kcal/mol)**

{"reaction": "O=Cc1ccn[nH]1 + ClCl -> O=Cc1[nH]ncc1Cl + Cl", "type": "chlorination of the aromatic ring", "delta_h_kcal_per_mol": -25.2, "delta_g_kcal_per_mol": -24.8}
{"reaction": "O=[N+]([O-])c1cc(-c2ccccc2)[nH]n1 + O[N+](=O)[O-] -> O=[N+]([O-])c1n[nH]c(-c2ccccc2)c1[N+](=O)[O-] + O", "type": "nitration of the aromatic ring with nitric acid", "delta_h_kcal_per_mol": -17.7, "delta_g_kcal_per_mol": -16.0}